Calculated conformers of Sc1nnnn1CCC[C@H]1S[C@H]2CC[C@@H]2[C@H]2CCC[C@@H]21 (gas phase, atoms numbered as in the SMILES, hydrogens last, ±0.1 kcal/mol)

| conformer | shape | ΔE (kcal/mol) |
| --- | --- | --- |
| 1 | H21-S1-C2-N3 -101°; N5-N6-C7-C8 101°; N6-C7-C8-C9 -53°; C7-C8-C9-C10 79°; C8-C9-C10-S11 56°; C9 on C10 equatorial; C13 on C12 equatorial; C14 on C15 equatorial; C17 on C16 equatorial; C19 on C20 equatorial | 0.00 |
| 2 | H21-S1-C2-N3 -5°; N5-N6-C7-C8 -99°; N6-C7-C8-C9 57°; C7-C8-C9-C10 55°; C8-C9-C10-S11 53°; C9 on C10 equatorial; C13 on C12 equatorial; C14 on C15 equatorial; C17 on C16 equatorial; C19 on C20 equatorial | 0.58 |
| 3 | H21-S1-C2-N3 -5°; N5-N6-C7-C8 51°; N6-C7-C8-C9 54°; C7-C8-C9-C10 51°; C8-C9-C10-S11 53°; C9 on C10 equatorial; C13 on C12 equatorial; C14 on C15 equatorial; C17 on C16 equatorial; C19 on C20 equatorial | 0.78 |
| 4 | H21-S1-C2-N3 -8°; N5-N6-C7-C8 -89°; N6-C7-C8-C9 177°; C7-C8-C9-C10 55°; C8-C9-C10-S11 50°; C9 on C10 equatorial; C13 on C12 equatorial; C14 on C15 equatorial; C17 on C16 equatorial; C19 on C20 equatorial | 2.26 |
| 5 | H21-S1-C2-N3 175°; N5-N6-C7-C8 -99°; N6-C7-C8-C9 57°; C7-C8-C9-C10 55°; C8-C9-C10-S11 53°; C9 on C10 equatorial; C13 on C12 equatorial; C14 on C15 equatorial; C17 on C16 equatorial; C19 on C20 equatorial | 2.31 |